## Computed geometry and vibrations (gas phase, Å, at the energy minimum)

### O=C(O)CCSCCF, C5H9FO2S

Vibrational wavenumbers, cm⁻¹: 51, 66, 69, 109, 124, 198, 274, 300, 368, 444, 474, 566, 606, 653, 709, 718, 804, 844, 936, 969, 982, 1037, 1055, 1100, 1138, 1224, 1225, 1242, 1271, 1314, 1336, 1352, 1400, 1424, 1456, 1474, 1496, 1512, 1817, 3054, 3062, 3067, 3079, 3110, 3123, 3137, 3153, 3774
Zero-point energy: 375 kJ/mol
Entropy at 298.15 K (vibrations below 60 cm^-1 counted as 60): 422.3 J/(mol K)
Rotational constants (GHz): 2.209, 0.831, 0.793

18
C5H9FO2S
O -1.0948 2.0633 -1.1734
H -0.1032 -0.2522 -1.4915
H -0.5236 -2.5418 1.8762
C 0.6893 0.4456 -1.2399
O 1.0188 2.7630 -0.9272
H 0.5432 3.5961 -0.8193
C -1.0361 -2.1021 1.0223
S 0.4259 0.2281 1.5485
H -1.5716 -0.1624 0.2563
H -2.0285 -2.5410 0.9159
H 2.2770 0.6454 0.2101
C 0.0809 1.8132 -1.1171
H 1.4110 0.4554 -2.0579
H 1.7293 -1.0144 -0.0575
F -0.3151 -2.4444 -0.1187
H -1.7808 -0.3662 1.9873
C -1.1257 -0.6032 1.1476
C 1.4040 0.0176 0.0382

### O=C[C@H]1C[C@@H](C(F)(F)F)CO1, C6H7F3O2

Vibrational wavenumbers, cm⁻¹: 24, 61, 72, 162, 186, 238, 288, 345, 408, 428, 504, 576, 588, 610, 701, 719, 828, 844, 905, 963, 992, 1032, 1062, 1088, 1113, 1137, 1165, 1213, 1221, 1261, 1295, 1304, 1324, 1334, 1353, 1382, 1396, 1436, 1511, 1527, 1786, 2945, 3015, 3071, 3093, 3105, 3149, 3152
Zero-point energy: 346 kJ/mol
Entropy at 298.15 K (vibrations below 60 cm^-1 counted as 60): 416.3 J/(mol K)
Rotational constants (GHz): 1.891, 0.785, 0.688

18
C6H7F3O2
F 1.5606 0.0618 1.6991
H -0.0539 1.6153 0.5023
H 0.4797 -2.1794 -0.9784
F 2.7317 1.1688 0.2696
C -1.4755 0.2894 -0.4464
O -2.0329 1.0332 1.7791
H 0.0153 -1.6211 0.6443
C -0.1510 1.0603 -0.4289
O -1.1891 -1.0121 -0.9342
F 2.8599 -0.9839 0.3348
H -2.6992 -0.7419 1.0855
C 0.9036 -0.0529 -0.5660
C 0.0891 -1.3406 -0.4122
H 1.3696 -0.0249 -1.5488
C 2.0152 0.0526 0.4405
H -0.0863 1.7608 -1.2552
H -2.2174 0.7299 -1.1142
C -2.1192 0.1848 0.9290